# Deprotonation enthalpies of CCc1cc(CO)cc(C(C)C)c1, computed (isolated molecules, 298.15 K, ±2 kJ/mol)

ion formed	atom	deprotonation enthalpy (kJ/mol)
CCc1cc(C[O-])cc(C(C)C)c1	O	1546.6